**Proton affinities, computed (gas phase, 298.15 K, machine-learned potential, ±0.4 kcal/mol)**

CC(C)(C)C(=S)COC(F)(F)F:

ion formed,atom,proton affinity (kcal/mol)
CC(C)(C)C(=[SH+])COC(F)(F)F,S,203.3

CC(C)(C)CC(N)=S:

ion formed,atom,proton affinity (kcal/mol)
CC(C)(C)CC(N)=[SH+],S,215.7

CC(C)=S:

ion formed,atom,proton affinity (kcal/mol)
CC(C)=[SH+],S,201.0

CC(C)C(=S)CC(=O)O:

ion formed,atom,proton affinity (kcal/mol)
CC(C)C(=[SH+])CC(=O)O,S,206.1
CC(C)C(=S)CC(O)=[OH+],O,204.7

CC(C)C(=S)CCCl:

ion formed,atom,proton affinity (kcal/mol)
CC(C)C(=[SH+])CCCl,S,203.1

CC(C)CC(=S)C1CO1:

ion formed,atom,proton affinity (kcal/mol)
CC(C)CC(=[SH+])C1CO1,S,206.0
CC(C)CC(=S)C1C[OH+]1,O,198.2

CC(C)CC(N)=S:

ion formed,atom,proton affinity (kcal/mol)
CC(C)CC(N)=[SH+],S,214.6

CC(C)CC(O)=S:

ion formed,atom,proton affinity (kcal/mol)
CC(C)CC(O)=[SH+],S,200.4

CC(C)CC=S:

ion formed,atom,proton affinity (kcal/mol)
CC(C)CC=[SH+],S,198.0

CC(F)=S:

ion formed,atom,proton affinity (kcal/mol)
CC(F)=[SH+],S,184.6

CC([SiH3])=S:

ion formed,atom,proton affinity (kcal/mol)
CC([SiH3])=[SH+],S,199.7